**Geometry and vibrations of CN[C@H](Br)C(=O)c1nnc([C@@H](C(=O)O)[C@@H](OC)C(N)=O)cc1Br, C12H14Br2N4O5, calculated (gas phase, Å, at the energy minimum)**

Frequencies (harmonic, cm-1): 13, 17, 19, 29, 39, 48, 68, 84, 93, 103, 116, 120, 140, 143, 163, 166, 178, 182, 200, 217, 257, 262, 306, 307, 322, 337, 348, 385, 413, 444, 472, 494, 502, 512, 524, 566, 571, 601, 632, 668, 677, 702, 706, 729, 780, 797, 809, 846, 862, 926, 928, 965, 996, 1029, 1042, 1097, 1100, 1124, 1131, 1151, 1153, 1164, 1168, 1182, 1189, 1202, 1232, 1268, 1280, 1289, 1331, 1333, 1367, 1369, 1378, 1403, 1430, 1448, 1468, 1484, 1498, 1505, 1516, 1519, 1557, 1562, 1600, 1613, 1765, 1770, 1812, 3020, 3022, 3038, 3088, 3103, 3109, 3147, 3152, 3191, 3216, 3562, 3582, 3712, 3763
Zero-point energy: 712 kJ/mol
Entropy at 298.15 K (vibrations below 60 cm^-1 counted as 60): 709.0 J/(mol K)
Rotational constants (GHz): 0.281, 0.099, 0.090

37
C12H14Br2N4O5
H -1.6640 -1.5899 5.4613
O -1.3116 3.3126 -2.3321
H -1.5275 -2.3732 2.6534
H 0.8047 -0.2012 -5.9061
C 0.7436 0.3648 -2.6908
C -1.2101 -1.8558 3.5484
H 1.9599 -0.8233 -4.7065
O -1.2003 0.3742 4.3479
H -2.6068 -3.7427 5.8781
H -1.2837 0.9012 -2.4014
C -1.9577 -3.6163 5.0165
C -0.1356 2.6763 -2.2199
C -0.7066 0.1404 2.0347
H 3.9022 1.4640 -2.7159
C -0.3276 1.1977 -1.9747
C -0.4077 0.8933 -0.4961
O 0.9268 3.2398 -2.2741
H -0.9752 -4.0440 5.2321
H 2.6367 1.5990 -3.8776
N -1.3215 -0.5216 1.0567
C 0.9289 -0.5052 -4.8715
Br 1.0840 2.1211 3.1249
N -1.1919 -0.1434 -0.2060
N 3.0284 1.1278 -3.0810
C 0.1327 1.2326 1.7821
H 0.2544 -1.3356 -4.6536
H 0.5274 -0.6840 -2.4647
H -1.1102 4.2505 -2.4479
C 2.1594 0.6305 -2.1706
N -1.8691 -2.2083 4.6889
C 0.2956 1.6121 0.4708
H -2.3909 -4.1532 4.1746
O 0.6040 0.6213 -4.0699
C -1.0474 -0.3642 3.4041
H 0.9605 2.4179 0.1968
O 2.4527 0.3378 -1.0270
Br 0.8433 -2.3531 3.5158